Computed geometry (gas phase, Å, at the energy minimum)

**C=C[C@]1(CC)C[C@]2(O)CC[C@H](N)C[C@@]2(N(CC)[C@H]2C[C@H]3C[C@H]3N2)C1, C20H35N3O**

Rotational constants (GHz): 0.321, 0.227, 0.169

59
C20H35N3O
C -0.410 2.094 1.967
N 0.988 -2.642 -1.932
H 0.769 3.826 2.121
H -1.370 0.680 -4.648
C -0.273 2.157 -1.837
C 0.347 -1.421 1.512
H 0.917 -0.032 -3.134
H 0.468 -2.090 -2.605
H -0.909 2.667 -1.113
H 2.123 0.043 0.525
C -0.749 2.362 -3.262
C 0.260 2.182 -4.362
C -0.725 0.643 2.247
H 0.632 -0.580 3.480
H 1.364 -3.446 -2.418
H 1.651 1.620 -0.018
H -1.920 0.755 0.398
C -0.962 -2.032 -0.509
H 1.306 2.143 -4.088
H -0.482 -3.978 -1.188
C 0.089 -3.100 -0.864
C -0.410 -0.843 0.291
N 0.394 0.019 -0.607
C 0.677 2.770 2.336
H 2.744 -0.612 -1.803
H 1.761 -4.146 -0.028
H 2.474 1.069 -2.306
C -1.609 0.581 3.510
H -1.738 -2.513 0.084
C -0.611 1.025 -3.961
H 0.743 2.524 -1.697
H 1.454 0.329 2.229
H 2.234 -1.829 0.514
C 2.713 0.423 -1.462
C 0.935 -3.531 0.337
C 1.708 0.568 -0.322
H -2.265 -0.650 1.401
H 0.330 -4.154 0.994
C 0.550 -0.229 2.448
C -0.358 0.623 -1.663
H 1.502 2.304 2.858
H -1.824 -0.471 3.707
H -3.519 1.015 2.572
C -2.914 1.360 3.411
H -1.024 0.961 4.352
H -1.425 -1.684 -1.434
H -1.605 2.991 -3.453
C 1.495 -2.343 1.125
N -0.084 0.058 -3.024
H -3.505 1.233 4.317
H 0.054 2.654 -5.312
H -0.233 -2.602 2.950
H -2.734 2.426 3.281
O -0.653 -2.243 2.164
H -1.414 0.406 -1.494
H -1.197 2.642 1.458
C -1.468 -0.001 1.039
H 3.703 0.714 -1.109
H 2.004 -2.694 2.028

**O=C[C@]1(S)C[C@H](CN[C@]23CCC[C@H]2CNCC3)CN1, C14H25N3OS**

Rotational constants (GHz): 0.668, 0.218, 0.196

44
C14H25N3OS
H -0.951 -0.622 0.421
C 2.364 -1.015 -2.506
O -3.184 1.131 0.153
H -4.268 1.598 2.917
H 2.541 -0.404 -0.455
H 1.070 -2.621 -0.312
N 1.035 1.707 -2.610
H 3.443 -1.164 -2.493
C -1.153 -1.028 3.062
H 2.259 -3.197 -2.254
C 0.484 -0.669 -1.020
H -0.533 1.740 3.638
S -3.097 1.860 3.515
H 2.117 -0.496 -3.431
H -3.121 -0.763 2.383
H -0.620 1.897 -1.283
C -0.574 1.248 2.667
C -0.489 -0.100 -2.061
H 2.972 1.627 -1.851
H -1.510 -0.342 -1.754
H -0.338 -2.666 -1.370
C 1.908 -0.165 -1.314
H -0.313 -0.574 -3.028
H 1.101 -1.582 1.540
N -2.182 -0.438 2.213
C -2.442 1.643 0.952
C 1.589 -2.352 -2.402
C 1.964 1.336 -1.550
C 0.629 -2.186 -1.211
C 0.787 -0.531 1.460
H 0.779 -0.200 3.564
H 1.699 0.068 1.410
H -2.037 2.659 0.807
C 0.058 -0.150 2.748
H -0.074 1.883 1.937
H 1.733 1.849 -0.603
H -1.395 -0.969 4.130
H 1.126 2.693 -2.810
C -0.340 1.404 -2.223
H -0.997 -2.074 2.797
H 1.037 -2.545 -3.321
H -1.011 1.762 -3.004
N -0.019 -0.243 0.287
C -2.043 0.992 2.263

**O=C[C@]1(S)C[C@@H](CN[C@]23CCC[C@H]2CNCC3)CN1, C14H25N3OS**

Rotational constants (GHz): 0.729, 0.154, 0.152

44
C14H25N3OS
C 2.494 3.324 -3.282
H -2.557 -0.031 3.436
H 2.609 1.194 -1.899
H -2.539 0.387 1.725
H 1.914 -3.572 1.657
H -0.620 -2.520 -0.285
N -0.174 0.104 0.177
C 0.420 0.993 -2.043
C 1.307 -1.497 1.361
H 3.564 3.223 -3.040
H 0.158 3.399 -3.504
C -0.685 -0.458 2.467
H -0.916 2.347 -1.009
H -3.765 -1.661 2.270
H 1.699 1.685 -0.463
C -2.385 -2.134 0.849
H -2.719 -1.429 0.069
H -0.238 0.519 2.656
C 1.154 -2.880 2.016
C -0.874 -2.286 0.753
H -1.047 0.600 0.288
H -0.869 -0.686 -1.686
H 1.889 -0.796 1.960
C 1.562 3.121 -2.105
H -0.395 -1.124 3.280
H 0.554 0.678 -3.082
C -0.276 -3.364 1.665
C 0.019 -0.230 -1.226
H 0.816 -0.970 -1.299
N 0.182 3.322 -2.492
O 2.114 3.577 -4.398
H -1.446 1.997 -2.659
S 2.130 4.267 -0.794
C -0.573 2.157 -2.029
C -0.121 -0.995 1.146
H 1.278 -2.812 3.096
H 1.807 -1.591 0.395
H -0.885 -3.454 2.563
H 1.826 5.390 -1.457
H -2.872 -3.091 0.655
H -0.270 -4.336 1.175
N -2.759 -1.681 2.182
C -2.204 -0.364 2.460
C 1.695 1.680 -1.553